**Calculated isomers (gas phase, 298.15 K)**

C4H5BrO2S (±0.4 kcal/mol):

isomer: relative enthalpy (kcal/mol)
- O=C1OC[C@H](Br)[C@H]1S: 0.0
- COC(=O)CC(=S)Br: 13.1
- O=C(Br)/C=C/[C@H](O)S: 15.2

C9H12O4 (±0.2 kcal/mol):

- CC(=O)C[C@H](C=O)/C=C\OC(C)=O: 0.0
- CC(=O)C[C@H](C=O)/C=C/OC(C)=O: 0.4

C10H18FNO2S (±0.2 kcal/mol):

- CC[N@]1[C@H]2[C@@H](F)SC[C@@](O)(OC(C)C)[C@H]21: 0.0
- CC[N@]1[C@H]2[C@@H](F)SC[C@](O)(OC(C)C)[C@H]21: 1.3
- CC[N@]1[C@H]2[C@H](F)SC[C@@](O)(OC(C)C)[C@H]21: 1.3
- CC[N@]1[C@@H]2[C@@H](F)SC[C@](O)(OC(C)C)[C@H]21: 26.2

C8H6ClNO (±0.5 kcal/mol):

- N#Cc1ccc([C@H](O)Cl)cc1: 0.0
- Nc1ccc2cc(Cl)oc2c1: 1.5

C9H13F3O3S (±0.3 kcal/mol):

- COC(=O)[C@H]1[C@](C)(C(F)(F)F)[C@@]1(OC)SC: 0.0
- COC(=O)[C@H]1[C@](OC)(SC)[C@]1(C)C(F)(F)F: 0.3
- COC(=O)[C@H]1[C@@](OC)(SC)[C@@]1(C)C(F)(F)F: 2.4
- COC(=O)[C@@H]1[C@](C)(C(F)(F)F)[C@@]1(OC)SC: 2.4

C13H10N4 (±0.7 kcal/mol):

- C(=N\c1cccc2ccccc12)/c1nc[nH]n1: 0.0
- C(=N\c1nnc[nH]1)/c1cccc2ccccc12: 2.0
- c1ccc2c(Cc3cnncn3)ccnc2c1: 13.5
- c1ncc(Cc2ccc3cnncc3c2)cn1: 14.4
- C#Cc1cn(Cc2cccc3nc[nH]c23)cn1: 23.6
- C(=C\n1cnc2nnccc21)/c1ccccc1: 24.9
- c1ccc(Cc2nnnc3ccccc23)nc1: 25.1